**Calculated reaction energies (gas phase, 298.15 K, machine-learned potential, ±3 kJ/mol)**

reaction	type	ΔH (kJ/mol)	ΔG (kJ/mol)
CC(=CCC#N)C(Cl)C(=O)O + hydrogen chloride, Cl = CC(=CCC#N)CC(=O)O + chlorine, ClCl	reverse of the chlorination of a saturated carbon	99	93